Deprotonation enthalpies (computed, gas phase, 298.15 K, ±0.5 kcal/mol)

**COc1cscc1O**

ion formed: atom; deprotonation enthalpy (kcal/mol)
COc1cscc1[O-]: O; 349.8

**COc1ccc(N)nn1**

COc1ccc([NH-])nn1: N; 359.5

**CS(=O)C1C=CC=C1**

CS(=O)[c-]1cccc1: C; 336.9

**C#CCCC(C)Cl**

[C-]#CCCC(C)Cl: C; 374.7